Reaction enthalpies from bond strengths, computed (gas phase, 298.15 K, bond dissociation enthalpies in kJ/mol, machine-learned potential, ±2 kJ/mol)

C=CC(S(C)=O)[Si](C)(C)C + chlorine, ClCl → hydrogen chloride, Cl + C=CC(S(C)=O)[Si](C)(C)CCl: ΔH -109.6 kJ/mol
  broken: H-C in C=CC(S(C)=O)[Si](C)(C)C 424.7, Cl-Cl in chlorine, ClCl 242.0
  formed: H-Cl in hydrogen chloride, Cl 431.1, C-Cl in C=CC(S(C)=O)[Si](C)(C)CCl 345.2

2-methylthiophene, Cc1cccs1 + ammonia, N → 2-aminothiophene, Nc1cccs1 + methane, C: ΔH 25.4 kJ/mol
  broken: C-C in 2-methylthiophene, Cc1cccs1 453.0, N-H in ammonia, N 448.6
  formed: C-N in 2-aminothiophene, Nc1cccs1 438.2, C-H in methane, C 438.0